# Effects of one substituent (calculated, gas phase)

## Length of the C:C bond

| substituent | molecule | length of the C:C bond (Å) |
| --- | --- | --- |
| methoxycarbonyl | COC(=O)c1c[nH]c(SC)n1 | 1.367 |
| acetyl | CSc1nc(C(C)=O)c[nH]1 | 1.368 |
| nitro | CSc1nc([N+](=O)[O-])c[nH]1 | 1.363 |
| isopropyl | CSc1nc(C(C)C)c[nH]1 | 1.365 |
| aminomethyl | CSc1nc(CN)c[nH]1 | 1.363 |
| methoxy | COc1c[nH]c(SC)n1 | 1.366 |
| dimethylamino | CSc1nc(N(C)C)c[nH]1 | 1.371 |
| acetamido | CSc1nc(NC(C)=O)c[nH]1 | 1.364 |

## Length of the C:N bond

| substituent | molecule | length of the C:N bond (Å) |
| --- | --- | --- |
| fluoro | CSc1cc(F)on1 | 1.314 |
| isopropyl | CSc1cc(C(C)C)on1 | 1.310 |
| ethynyl | C#Cc1cc(SC)no1 | 1.313 |
| dimethylamino | CSc1cc(N(C)C)on1 | 1.310 |
| ethyl | CCc1cc(SC)no1 | 1.310 |
| methyl | CSc1cc(C)on1 | 1.310 |
| methoxycarbonyl | COC(=O)c1cc(SC)no1 | 1.314 |
| H | CSc1ccon1 | 1.311 |